Enthalpies of isomers (calculated, isolated molecules, 298.15 K):

C8H16ClN (±0.009 eV):

isomer	ΔH relative to the lowest isomer listed (eV)
CN(/C=C/C(C)(C)C)CCl	0.000
CN(/C=C\C(C)(C)C)CCl	0.294

C15H24N2OS (±0.013 eV):

isomer	ΔH relative to the lowest isomer listed (eV)
C#C[C@H]1CC[C@]2(C(=O)CN)SCC[C@H](N(C)C)C[C@H]12	0.000
C#C[C@H]1CC[C@@]2(C(=O)CN)SCC[C@H](N(C)C)C[C@H]12	0.162
C#C[C@H]1CC[C@]2(C(=O)CN)SCC[C@H](N(C)C)C[C@@H]12	0.243
C#C[C@H]1CC[C@]2(C(=O)CN)SCC[C@@H](N(C)C)C[C@@H]12	0.324

C11H11NO2 (±0.03 eV):

isomer	ΔH relative to the lowest isomer listed (eV)
CCc1cccc2cc(C(=O)O)[nH]c12	0.000
O=CN1C[C@H](c2ccccc2)CC1=O	0.435
CCc1cc2ccc(C(N)=O)cc2o1	0.472
CCc1c(C#N)cccc1OC(C)=O	0.861
COc1ccc2ccc(CO)cc2n1	1.118
CC(=O)c1cccc(C#N)c1CCO	1.343
C=CCC(=O)Nc1cccc(C=O)c1	1.386
N#CCC(=O)[C@H](O)Cc1ccccc1	1.463
C#CCOC(=O)Cc1ccc(N)cc1	2.622
COC(=O)[C@H]1C=C1c1ccc(N)cc1	2.919
N#Cc1ccc(COC[C@H]2CO2)cc1	3.064
C(=C\Oc1ccccc1)/C=N/[C@H]1CO1	3.650

C9H13F2NO3 (±0.011 eV):

isomer	ΔH relative to the lowest isomer listed (eV)
CC(=O)[C@H]1[C@H](C)[C@H]1/C(COC(F)F)=N\O	0.000
CC(=O)[C@H]1[C@H](C)[C@H]1/C(COC(F)F)=N/O	0.035
CC(=O)[C@H]1[C@H](C)[C@@H]1/C(COC(F)F)=N\O	0.047
CC(=O)[C@H]1[C@@H](C)[C@H]1/C(COC(F)F)=N/O	0.124

C8H11F3O3S (±0.03 eV):

isomer	ΔH relative to the lowest isomer listed (eV)
COC(=O)[C@H]1CSC[C@@H](OC(F)(F)F)C1	0.000
CS(=O)(=O)[C@H]1C[C@H](C(F)(F)F)CCC1=O	0.304
CS(=O)(=O)[C@H]1CCC(=O)[C@H](C(F)(F)F)C1	0.451
CS(=O)(=O)[C@H]1C=CCC[C@@H]1OC(F)(F)F	0.958
CS(=O)(=O)[C@H]1CCC=C[C@@H]1OC(F)(F)F	0.979
OCS[C@H]1CC[C@H]2O[C@H](OC(F)(F)F)[C@H]21	1.274
CO[C@H]1CCO[C@@H]2OC[C@@]21SC(F)(F)F	2.510

C7H15NO (±0.008 eV):

isomer	ΔH relative to the lowest isomer listed (eV)
CN(C)/C=C/CCCO	0.000
CN(C)/C=C\CCCO	0.123

C9H10O5S2 (±0.03 eV):

isomer	ΔH relative to the lowest isomer listed (eV)
CS(=O)(=O)CC(=O)OC(=O)Cc1cccs1	0.000
CS(=O)(=O)[C@H]1Oc2sccc2C[C@@H]1C(=O)O	0.200

C11H10ClO2P (±0.03 eV):

isomer	ΔH relative to the lowest isomer listed (eV)
C[P@](C#Cc1ccccc1Cl)CC(=O)O	0.000
C#Cc1c(O)c(Cl)cc(C=O)c1P(C)C	1.134